## Conformers (calculated, isolated molecules, atoms numbered as in the SMILES, hydrogens last, ±0.4 kJ/mol)

### NCCC(=S)OCC1CCC1

conformer: shape, ΔE (kJ/mol)
- 1: H12-N1-C2-C3 170°; N1-C2-C3-C4 69°; C2-C3-C4-S5 14°; C3-C4-O6-C7 -178°; C4-O6-C7-C8 -178°, 0.0
- 2: H12-N1-C2-C3 -55°; N1-C2-C3-C4 67°; C2-C3-C4-S5 -95°; C3-C4-O6-C7 -177°; C4-O6-C7-C8 -178°, 2.2
- 3: H12-N1-C2-C3 60°; N1-C2-C3-C4 180°; C2-C3-C4-S5 97°; C3-C4-O6-C7 176°; C4-O6-C7-C8 -177°, 4.4
- 4: H12-N1-C2-C3 -60°; N1-C2-C3-C4 -179°; C2-C3-C4-S5 -96°; C3-C4-O6-C7 -176°; C4-O6-C7-C8 -180°, 4.5
- 5: H12-N1-C2-C3 -69°; N1-C2-C3-C4 -178°; C2-C3-C4-S5 -98°; C3-C4-O6-C7 -178°; C4-O6-C7-C8 -179°, 5.7

### CCOc1[nH]nc(NC(=O)c2cncnc2NO)c1NN

- 1: C1-C2-O3-C4 -173°; C2-O3-C4-N5 165°; N6-C7-N8-C9 -136°; C7-N8-C9-O10 0°; N8-C9-C11-C12 -118°; hydrogen bond N20-H···O10 2.09 Å, 0.0
- 2: C1-C2-O3-C4 174°; C2-O3-C4-N5 119°; N6-C7-N8-C9 -127°; C7-N8-C9-O10 0°; N8-C9-C11-C12 22°; hydrogen bond N17-H···O10 1.99 Å; hydrogen bond O18-H···N15 1.95 Å; hydrogen bond N21-H···O10 2.09 Å, 8.1
- 3: C1-C2-O3-C4 -73°; C2-O3-C4-N5 -88°; N6-C7-N8-C9 101°; C7-N8-C9-O10 6°; N8-C9-C11-C12 -18°; hydrogen bond N17-H···O10 1.98 Å; hydrogen bond O18-H···N15 1.95 Å, 11.5
- 4: C1-C2-O3-C4 -177°; C2-O3-C4-N5 -120°; N6-C7-N8-C9 -139°; C7-N8-C9-O10 -149°; N8-C9-C11-C12 27°; hydrogen bond N17-H···O10 2.03 Å; hydrogen bond O18-H···N15 1.94 Å, 13.3
- 5: C1-C2-O3-C4 176°; C2-O3-C4-N5 16°; N6-C7-N8-C9 -93°; C7-N8-C9-O10 -148°; N8-C9-C11-C12 33°; hydrogen bond N17-H···O10 2.01 Å; hydrogen bond O18-H···N15 1.93 Å, 24.4